Computed effects of one substituent (gas phase, 298.15 K, ±0.02 eV)

Bond dissociation enthalpy:

substituent: molecule, product, bond dissociation enthalpy (eV)
trifluoromethyl: N#CCNS(=O)(=O)CC(F)(F)F, N#CCN[S](=O)=O + [CH2]C(F)(F)F, 3.119
cyclopropyl: N#CCNS(=O)(=O)CC1CC1, N#CCN[S](=O)=O + [CH2]C1CC1, 3.254
aminomethyl: N#CCNS(=O)(=O)CCN, N#CCN[S](=O)=O + [CH2]CN, 3.526
phenyl: N#CCNS(=O)(=O)Cc1ccccc1, N#CCN[S](=O)=O + [CH2]c1ccccc1, 2.855
methoxy: COCS(=O)(=O)NCC#N, [CH2]OC + N#CCN[S](=O)=O, 3.046
methylthio: CSCS(=O)(=O)NCC#N, [CH2]SC + N#CCN[S](=O)=O, 3.004
nitro: N#CCNS(=O)(=O)C[N+](=O)[O-], N#CCN[S](=O)=O + [CH2][N+](=O)[O-], 2.972
benzyl: N#CCNS(=O)(=O)CCc1ccccc1, N#CCN[S](=O)=O + [CH2]Cc1ccccc1, 3.485

vinyl: C=CCNC(=O)NCC(C)=O, [CH2]C=C + CC(=O)CNC([NH])=O, 3.306
methoxycarbonyl: COC(=O)CNC(=O)NCC(C)=O, [CH2]C(=O)OC + CC(=O)CNC([NH])=O, 3.802
mercapto: CC(=O)CNC(=O)NCS, CC(=O)CNC([NH])=O + [CH2]S, 3.718
amino: CC(=O)CNC(=O)NCN, CC(=O)CNC([NH])=O + [CH2]N, 3.760
chloro: CC(=O)CNC(=O)NCCl, CC(=O)CNC([NH])=O + [CH2]Cl, 3.954
tert-butyl: CC(=O)CNC(=O)NCC(C)(C)C, CC(=O)CNC([NH])=O + [CH2]C(C)(C)C, 4.014
methyl: CCNC(=O)NCC(C)=O, [CH2]C + CC(=O)CNC([NH])=O, 3.930
phenyl: CC(=O)CNC(=O)NCc1ccccc1, CC(=O)CNC([NH])=O + [CH2]c1ccccc1, 3.435

Deprotonation enthalpy:

substituent: molecule, product, deprotonation enthalpy (eV)
cyano: COC(=O)C(N)C(=O)NCC#N, COC(=O)[C-](N)C(=O)NCC#N, 14.651
ethyl: CCCNC(=O)C(N)C(=O)OC, CCCNC(=O)[C-](N)C(=O)OC, 15.010
silyl: COC(=O)C(N)C(=O)NC[SiH3], COC(=O)[C-](N)C(=O)NC[SiH3], 14.971
amino: COC(=O)C(N)C(=O)NCN, COC(=O)[C-](N)C(=O)NCN, 15.067
carboxy: COC(=O)C(N)C(=O)NCC(=O)O, COC(=O)[C-](N)C(=O)NCC(=O)O, 14.527
acetyl: COC(=O)C(N)C(=O)NCC(C)=O, COC(=O)[C-](N)C(=O)NCC(C)=O, 15.031
tert-butyl: COC(=O)C(N)C(=O)NCC(C)(C)C, COC(=O)[C-](N)C(=O)NCC(C)(C)C, 15.011
cyclopropyl: COC(=O)C(N)C(=O)NCC1CC1, COC(=O)[C-](N)C(=O)NCC1CC1, 15.078